Effects of one substituent (computed, gas phase, 298.15 K, from a machine-learned potential, ±2 kJ/mol)

**Bond dissociation enthalpy**

substituent	molecule	product	bond dissociation enthalpy (kJ/mol)
carbamoyl	CC(C)c1cncc(C(N)=O)c1	CC(C)c1cn[c]c(C(N)=O)c1 + [H]	438.0
tert-butyl	CC(C)c1cncc(C(C)(C)C)c1	CC(C)c1cn[c]c(C(C)(C)C)c1 + [H]	441.0
methylthio	CSc1cncc(C(C)C)c1	CSc1[c]ncc(C(C)C)c1 + [H]	444.1
mercapto	CC(C)c1cncc(S)c1	CC(C)c1cn[c]c(S)c1 + [H]	448.3
nitro	CC(C)c1cncc([N+](=O)[O-])c1	CC(C)c1cn[c]c([N+](=O)[O-])c1 + [H]	457.5

substituent	molecule	product	bond dissociation enthalpy (kJ/mol)
cyclobutyl	OCc1cccc(CC2CCC2)c1	OCc1[c]ccc(CC2CCC2)c1 + [H]	472.3
propargyl	C#CCCc1cccc(CO)c1	C#CCCc1cc[c]c(CO)c1 + [H]	472.4
ethyl	CCCc1cccc(CO)c1	CCCc1cc[c]c(CO)c1 + [H]	472.5
H	Cc1cccc(CO)c1	Cc1cc[c]c(CO)c1 + [H]	473.4
benzyl	OCc1cccc(CCc2ccccc2)c1	OCc1[c]ccc(CCc2ccccc2)c1 + [H]	473.5

**Proton affinity**

substituent	molecule	product	proton affinity (kJ/mol)
bromo	CS(=O)(=O)CC(Br)CC=O	CS(=O)(=O)CC(Br)CC=[OH+]	845.7
hydroxy	CS(=O)(=O)CC(O)CC=O	CS(=O)(=O)CC(O)CC=[OH+]	846.9
H	CS(=O)(=O)CCCC=O	CS(=O)(=O)CCCC=[OH+]	864.2
propynyl	CC#CC(CC=O)CS(C)(=O)=O	CC#CC(CC=[OH+])CS(C)(=O)=O	865.1
phenyl	CS(=O)(=O)CC(CC=O)c1ccccc1	CS(=O)(=O)CC(CC=[OH+])c1ccccc1	867.6